Calculated positions (Å), displacements from the relaxed shape (Å), forces (eV/Å, ±0.009) and work on the way back, half of force times distance (eV), distorted molecules. Atoms in the order of the SMILES, hydrogens last

# C=CO[C@@H](/C=C\NC(C)=O)c1ccco1

atom,x (Å),y (Å),z (Å),dx (Å),dy (Å),dz (Å),Fx (eV/Å),Fy (eV/Å),Fz (eV/Å),work (eV)
C1,-0.557,0.961,-3.178,-0.003,0.068,0.020,-0.933,-0.952,-4.198,0.073
C2,-1.184,0.634,-2.121,0.022,0.042,-0.041,-3.397,-1.812,4.026,0.158
O3,-0.748,0.952,-0.874,-0.031,0.008,-0.020,0.609,0.133,1.446,0.023
C4,-1.560,0.459,0.241,-0.053,-0.019,-0.013,1.375,-0.365,0.502,0.036
C5,-1.487,-1.113,0.378,-0.004,-0.092,-0.008,0.804,5.242,-1.003,0.239
C6,-0.438,-1.811,0.096,0.016,0.009,0.020,3.607,-3.162,-1.379,-0.001
N7,0.863,-1.396,-0.470,0.102,0.003,-0.033,-6.094,-0.294,2.395,0.351
C8,1.760,-2.295,-0.786,0.004,-0.010,-0.018,2.613,1.265,-0.513,-0.004
C9,3.008,-1.618,-1.305,-0.010,0.030,-0.014,0.250,-3.183,-1.005,0.042
O10,1.650,-3.470,-0.613,0.013,0.015,0.014,-0.260,-2.052,0.085,0.016
C11,-1.070,1.154,1.535,-0.071,-0.019,0.070,3.109,-5.470,-5.917,0.265
C12,-1.535,2.065,2.238,0.001,-0.055,-0.038,-1.767,5.467,5.470,0.255
C13,-0.529,2.369,3.291,0.025,-0.016,0.007,-1.748,-0.142,-0.937,0.024
C14,0.471,1.531,3.009,-0.027,-0.049,0.009,1.410,1.705,2.007,0.052
O15,0.221,0.852,1.938,-0.023,0.023,0.042,-0.401,-2.646,-2.417,0.077
H16,0.359,1.423,-3.196,-0.026,-0.004,-0.022,1.870,1.132,0.049,0.027
H17,-1.013,0.621,-4.135,-0.040,0.012,0.013,0.581,0.478,0.821,0.003
H18,-2.150,0.055,-2.006,-0.004,0.001,0.067,1.088,0.684,-1.008,0.036
H19,-2.564,0.833,0.055,-0.025,0.022,-0.052,-0.306,-0.333,0.145,0.004
H20,-2.319,-1.468,0.817,0.050,0.013,0.017,-2.527,-1.734,1.277,0.064
H21,-0.448,-2.924,0.195,0.064,-0.034,-0.012,0.011,1.128,0.083,0.019
H22,0.889,-0.428,-0.546,-0.005,-0.013,0.056,0.925,1.719,-0.605,0.030
H23,2.826,-0.664,-1.663,-0.037,-0.036,-0.028,-0.191,1.772,-0.686,0.019
H24,3.397,-2.298,-2.094,-0.008,-0.041,0.008,-0.224,0.702,0.217,0.013
H25,3.762,-1.640,-0.564,0.004,0.001,-0.072,0.667,0.223,0.992,0.034
H26,-2.464,2.555,2.142,0.041,-0.019,-0.023,-0.774,0.294,-0.097,0.018
H27,-0.648,3.049,4.090,-0.025,-0.029,-0.013,0.059,0.450,0.520,0.011
H28,1.450,1.446,3.475,-0.005,0.020,0.013,-0.355,-0.249,-0.273,0.003

Sum of the work: 1.887 eV. Energy above the relaxed shape: 1.840 eV

# COC/C=C/C=N\c1ccc(C(F)(F)F)cc1

atom,x (Å),y (Å),z (Å),dx (Å),dy (Å),dz (Å),Fx (eV/Å),Fy (eV/Å),Fz (eV/Å),work (eV)
C1,0.997,-2.772,2.990,-0.037,0.031,-0.007,2.701,0.499,-0.530,0.040
O2,0.374,-2.351,1.803,-0.017,0.018,-0.017,-0.145,-0.385,-0.005,0.002
C3,-0.288,-3.416,1.163,-0.039,0.011,0.004,0.498,-0.348,-0.505,0.013
C4,-0.937,-2.948,-0.102,-0.025,-0.012,-0.022,1.948,3.884,1.969,0.069
C5,-0.840,-1.646,-0.528,0.042,0.020,-0.027,0.893,-1.348,1.842,0.020
C6,-1.511,-1.270,-1.719,0.060,0.005,0.006,-1.669,0.455,-1.734,0.054
N7,-1.628,-0.104,-2.259,-0.019,0.010,0.003,0.333,-0.585,-0.108,0.006
C8,-0.898,0.959,-1.726,-0.026,0.022,-0.041,0.257,0.368,0.672,0.013
C9,0.517,1.029,-1.826,-0.004,0.054,-0.033,1.047,-2.088,-0.521,0.050
C10,1.252,2.034,-1.244,0.023,-0.010,0.025,-0.925,0.822,-0.037,0.015
C11,0.525,3.104,-0.602,-0.029,0.021,0.032,4.867,-0.815,-0.940,0.094
C12,1.340,4.193,0.023,-0.008,-0.009,0.059,-1.823,2.242,-5.580,0.167
F13,2.011,3.797,0.959,-0.005,-0.008,-0.100,2.986,-1.946,5.493,0.274
F14,0.601,5.253,0.353,0.021,0.020,0.023,-0.408,0.149,0.567,-0.004
F15,2.280,4.718,-0.861,0.012,0.045,0.027,-0.646,-0.394,-0.215,0.016
C16,-0.766,3.066,-0.521,0.066,0.010,0.015,-6.097,-0.852,0.022,0.205
C17,-1.561,1.960,-1.057,-0.016,-0.032,0.014,0.738,1.739,0.321,0.031
H18,1.805,-3.578,2.825,-0.007,-0.039,0.053,-0.826,1.359,-0.090,0.026
H19,1.429,-1.861,3.494,-0.058,0.069,0.038,-0.299,-1.056,-0.683,0.041
H20,0.337,-3.228,3.648,0.018,0.021,-0.047,-1.654,-0.717,1.295,0.053
H21,-1.018,-3.911,1.831,-0.020,-0.018,0.016,0.172,0.226,-0.158,0.005
H22,0.447,-4.199,0.841,-0.028,0.014,-0.060,-0.294,0.309,0.448,0.007
H23,-1.425,-3.664,-0.614,0.021,0.019,0.045,-1.710,-2.133,-1.886,0.081
H24,-0.269,-0.909,0.093,0.082,0.010,0.022,-0.682,-0.792,-0.782,0.041
H25,-2.149,-2.027,-2.231,-0.017,0.031,0.001,0.678,0.232,0.514,0.002
H26,1.044,0.119,-2.302,0.009,-0.046,-0.011,-0.839,1.712,0.642,0.047
H27,2.330,2.089,-1.339,0.023,0.017,0.011,-0.160,-0.126,0.095,0.002
H28,-1.333,3.875,-0.045,0.020,0.009,0.004,0.372,-0.339,-0.159,-0.002
H29,-2.659,1.982,-0.996,-0.035,0.015,0.019,0.688,-0.072,0.056,0.012

Sum of the work: 1.381 eV. Energy above the relaxed shape: 1.319 eV

# CS(=O)(=O)/C=C\[C@@H]1C[C@H]1c1ccco1

atom,x (Å),y (Å),z (Å),dx (Å),dy (Å),dz (Å),Fx (eV/Å),Fy (eV/Å),Fz (eV/Å),work (eV)
C1,-1.868,1.413,-1.583,-0.097,0.000,-0.011,4.658,1.015,2.130,0.238
S2,-0.747,1.005,-2.863,-0.115,0.021,-0.010,6.513,1.419,-0.154,0.359
O3,0.680,1.585,-2.488,0.048,0.007,0.032,-5.340,-1.370,-1.066,0.150
O4,-1.235,1.163,-4.212,0.015,-0.105,-0.098,-0.485,0.860,0.886,0.092
C5,-0.556,-0.678,-2.748,-0.035,0.089,-0.019,-0.187,-5.418,0.257,0.240
C6,0.029,-1.467,-1.770,-0.074,-0.052,-0.031,0.801,4.272,1.286,0.161
C7,0.769,-0.832,-0.563,-0.040,-0.012,0.037,-0.720,0.349,-3.809,0.058
C8,1.703,-1.607,0.236,-0.055,0.062,0.031,4.748,-3.735,-2.038,0.278
C9,0.493,-1.347,0.769,0.062,-0.024,-0.024,-3.778,4.709,4.173,0.224
C10,0.428,-0.243,1.837,0.084,0.092,-0.034,-8.518,-5.484,-9.683,0.445
C11,1.105,0.018,2.786,-0.101,-0.073,-0.042,10.128,3.395,9.203,0.829
C12,0.494,1.035,3.549,-0.033,-0.085,-0.009,-0.811,3.469,2.151,0.144
C13,-0.712,1.299,2.949,-0.017,0.060,-0.039,3.571,-3.379,-0.248,0.127
O14,-0.787,0.369,1.922,0.042,0.005,-0.032,-1.524,1.253,-0.819,0.016
H15,-1.386,1.070,-0.607,-0.015,-0.028,0.003,-0.617,0.242,-1.332,0.001
H16,-1.888,2.472,-1.545,-0.022,-0.024,0.066,-0.342,1.020,-0.093,0.012
H17,-2.736,0.972,-1.747,-0.010,0.033,0.029,-4.011,-1.832,-0.741,0.021
H18,-1.021,-1.297,-3.598,0.018,-0.014,-0.075,0.492,1.467,1.207,0.051
H19,0.020,-2.521,-1.656,-0.042,-0.020,0.104,-0.343,-0.953,-0.862,0.028
H20,1.095,0.168,-0.661,0.048,-0.062,0.009,-0.274,0.982,-0.270,0.038
H21,2.596,-1.174,0.593,-0.035,0.000,-0.007,0.649,0.641,0.322,0.012
H22,1.847,-2.633,-0.053,-0.062,0.056,0.059,0.336,-0.289,-0.234,0.025
H23,-0.293,-2.004,0.692,0.020,0.105,-0.123,-1.486,-1.708,0.834,0.156
H24,2.187,-0.158,2.890,-0.011,0.129,-0.107,-0.797,-0.580,0.129,0.040
H25,0.905,1.711,4.392,0.006,0.023,0.001,-0.551,-1.688,-1.500,0.022
H26,-1.529,1.824,3.248,0.016,-0.039,0.060,-2.111,1.343,0.267,0.035

Sum of the work: 3.801 eV. Energy above the relaxed shape: 3.747 eV

# C[S@@](=O)[C@@H]1O[C@@H]1c1ccco1

atom,x (Å),y (Å),z (Å),dx (Å),dy (Å),dz (Å),Fx (eV/Å),Fy (eV/Å),Fz (eV/Å),work (eV)
C1,0.325,-1.744,1.521,0.097,0.007,-0.004,-3.255,-0.268,0.878,0.161
S2,-0.333,-0.157,2.078,0.042,-0.001,-0.020,0.470,-0.072,-1.142,-0.021
O3,-0.172,-0.156,3.535,0.042,-0.015,-0.034,0.138,0.157,0.761,0.011
C4,1.084,0.799,1.376,0.047,0.047,-0.067,-3.320,-2.025,1.524,0.177
O5,0.739,2.052,0.983,-0.037,-0.014,0.002,0.469,1.570,-0.813,0.020
C6,1.165,1.074,-0.007,0.014,-0.012,-0.024,-1.943,0.536,-0.079,0.016
C7,0.129,0.755,-0.971,0.016,0.041,-0.015,0.464,-1.467,-0.604,0.022
C8,-1.177,1.045,-1.147,0.011,-0.015,-0.034,0.109,2.697,2.841,0.068
C9,-1.680,0.355,-2.201,-0.026,0.031,0.050,2.326,-1.924,-2.443,0.121
C10,-0.563,-0.339,-2.702,0.038,0.068,-0.014,-2.446,-1.390,-1.330,0.084
O11,0.484,-0.194,-1.924,-0.011,-0.011,-0.015,0.999,1.296,1.099,0.021
H12,1.270,-1.911,1.913,0.030,-0.005,0.015,1.814,-0.266,0.520,-0.032
H13,-0.418,-2.440,1.988,0.021,0.059,0.042,0.829,0.323,-0.252,-0.013
H14,0.197,-1.853,0.475,0.001,-0.071,0.038,0.302,0.048,-1.094,0.022
H15,1.875,0.648,2.007,-0.041,0.016,-0.066,2.326,-0.140,1.420,0.096
H16,2.133,1.163,-0.319,-0.017,-0.035,0.072,2.288,0.594,-1.312,0.077
H17,-1.696,1.812,-0.576,0.039,0.064,-0.081,0.146,-0.416,-0.020,0.010
H18,-2.627,0.477,-2.612,0.011,0.134,0.071,-1.237,-0.139,-0.696,0.041
H19,-0.397,-1.077,-3.519,0.066,0.018,-0.018,-0.478,0.885,0.741,0.014

Sum of the work: 0.895 eV. Energy above the relaxed shape: 0.880 eV

# N#Cc1cc(C#N)on1

atom,x (Å),y (Å),z (Å),dx (Å),dy (Å),dz (Å),Fx (eV/Å),Fy (eV/Å),Fz (eV/Å),work (eV)
N1,0.508,0.695,-3.490,0.047,0.017,0.028,0.027,0.469,-1.299,0.014
C2,0.415,0.327,-2.410,-0.003,0.014,0.013,0.167,-0.522,0.805,-0.001
C3,0.326,-0.089,-1.063,-0.002,-0.001,-0.008,-0.860,0.379,1.754,0.006
C4,-0.413,0.581,0.000,-0.041,0.018,0.007,2.890,-3.930,-0.432,0.096
C5,-0.119,-0.238,1.059,-0.002,-0.002,0.003,-1.200,1.908,-0.691,0.002
C6,-0.508,-0.163,2.400,0.007,-0.002,-0.018,-0.357,0.134,1.253,0.013
N7,-0.839,-0.061,3.506,0.013,0.018,-0.016,0.066,-0.046,-0.258,-0.002
O8,0.645,-1.232,0.704,-0.018,0.044,0.008,0.903,-1.583,0.528,0.041
N9,0.931,-1.171,-0.598,-0.012,0.006,0.046,0.269,0.339,-1.558,0.036
H10,-0.966,1.411,-0.043,-0.011,-0.053,0.003,-1.905,2.852,-0.103,0.065

Sum of the work: 0.270 eV. Energy above the relaxed shape: 0.257 eV